Calculated conformers (gas phase, atoms numbered as in the SMILES, hydrogens last, from a machine-learned potential, ±0.004 eV)

OCCN1CCCC[C@@H](F)C1

conformer: shape | relative energy (eV)
1: H12-O1-C2-C3 38°; O1-C2-C3-N4 -55°; C2-C3-N4-C5 154°; hydrogen bond O1-H···N4 2.23 Å | 0.000
2: H12-O1-C2-C3 -44°; O1-C2-C3-N4 54°; C2-C3-N4-C5 -155°; hydrogen bond O1-H···N4 2.26 Å | 0.044
3: H12-O1-C2-C3 -34°; O1-C2-C3-N4 52°; C2-C3-N4-C5 -160°; hydrogen bond O1-H···N4 2.20 Å | 0.067
4: H12-O1-C2-C3 31°; O1-C2-C3-N4 -51°; C2-C3-N4-C5 -68°; hydrogen bond O1-H···N4 2.17 Å | 0.099
5: H12-O1-C2-C3 -33°; O1-C2-C3-N4 51°; C2-C3-N4-C5 70°; hydrogen bond O1-H···N4 2.18 Å | 0.122

NC(=O)Oc1ncno1

1: H10-N1-C2-O3 -179°; N1-C2-O4-C5 0°; C2-O4-C5-N6 -1°; hydrogen bond N1-H···N6 1.92 Å | 0.000
2: H10-N1-C2-O3 -173°; N1-C2-O4-C5 179°; C2-O4-C5-N6 98° | 0.024
3: H10-N1-C2-O3 -157°; N1-C2-O4-C5 2°; C2-O4-C5-N6 132° | 0.218

CO[C@@H]1CS[C@@H](S)[C@@H](F)[C@@H]1C(F)F

1: C1-O2-C3-C4 -70°; S5-C6-S7-H21 170°; C8-C10-C11-F12 75°; O2 on C3 axial; S7 on C6 axial; F9 on C8 equatorial; C11 on C10 equatorial | 0.000
2: C1-O2-C3-C4 -75°; S5-C6-S7-H21 68°; C8-C10-C11-F12 -59°; O2 on C3 equatorial; S7 on C6 equatorial; F9 on C8 axial; C11 on C10 axial | 0.024
3: C1-O2-C3-C4 -68°; S5-C6-S7-H21 -41°; C8-C10-C11-F12 75°; O2 on C3 axial; S7 on C6 axial; F9 on C8 equatorial; C11 on C10 equatorial | 0.060
4: C1-O2-C3-C4 -77°; S5-C6-S7-H21 -81°; C8-C10-C11-F12 -58°; O2 on C3 equatorial; S7 on C6 equatorial; F9 on C8 axial; C11 on C10 axial | 0.097
5: C1-O2-C3-C4 -163°; S5-C6-S7-H21 66°; C8-C10-C11-F12 25°; O2 on C3 equatorial; S7 on C6 equatorial; F9 on C8 axial; C11 on C10 axial | 0.139

CO[C@@H]1CS[C@@H](S)[C@@H](F)[C@H]1C(F)F

1: C1-O2-C3-C4 -84°; S5-C6-S7-H21 68°; C8-C10-C11-F12 -47°; O2 on C3 equatorial; S7 on C6 equatorial; F9 on C8 axial; C11 on C10 equatorial | 0.000
2: C1-O2-C3-C4 -80°; S5-C6-S7-H21 68°; C8-C10-C11-F12 -150°; O2 on C3 equatorial; S7 on C6 equatorial; F9 on C8 axial; C11 on C10 equatorial | 0.069
3: C1-O2-C3-C4 -92°; S5-C6-S7-H21 67°; C8-C10-C11-F12 95°; O2 on C3 equatorial; S7 on C6 equatorial; F9 on C8 axial; C11 on C10 equatorial | 0.104
4: C1-O2-C3-C4 56°; S5-C6-S7-H21 69°; C8-C10-C11-F12 -157°; O2 on C3 equatorial; S7 on C6 equatorial; F9 on C8 axial; C11 on C10 equatorial | 0.120
5: C1-O2-C3-C4 -79°; S5-C6-S7-H21 72°; C8-C10-C11-F12 -60° | 0.163

CO[C@@H]1CS[C@@H](S)[C@H](F)[C@@H]1C(F)F

1: C1-O2-C3-C4 -74°; S5-C6-S7-H21 54°; C8-C10-C11-F12 70°; O2 on C3 equatorial; S7 on C6 equatorial; F9 on C8 equatorial; C11 on C10 axial | 0.000
2: C1-O2-C3-C4 -76°; S5-C6-S7-H21 -180°; C8-C10-C11-F12 69°; O2 on C3 equatorial; S7 on C6 equatorial; F9 on C8 equatorial; C11 on C10 axial | 0.009
3: C1-O2-C3-C4 -164°; S5-C6-S7-H21 179°; C8-C10-C11-F12 -80°; O2 on C3 equatorial; S7 on C6 equatorial; F9 on C8 equatorial; C11 on C10 axial | 0.025
4: C1-O2-C3-C4 -81°; S5-C6-S7-H21 57°; C8-C10-C11-F12 176° | 0.033
5: C1-O2-C3-C4 -160°; S5-C6-S7-H21 -48°; C8-C10-C11-F12 71°; O2 on C3 equatorial; S7 on C6 equatorial; F9 on C8 equatorial; C11 on C10 axial | 0.051

COCC(=S)CCc1ccccc1

1: C1-O2-C3-C4 -171°; O2-C3-C4-S5 -152°; C3-C4-C6-C7 91°; C4-C6-C7-C8 -59°; C6-C7-C8-C9 109° | 0.000
2: C1-O2-C3-C4 69°; O2-C3-C4-S5 -141°; C3-C4-C6-C7 101°; C4-C6-C7-C8 -58°; C6-C7-C8-C9 103° | 0.013
3: C1-O2-C3-C4 76°; O2-C3-C4-S5 -149°; C3-C4-C6-C7 64°; C4-C6-C7-C8 180°; C6-C7-C8-C9 -88° | 0.030
4: C1-O2-C3-C4 75°; O2-C3-C4-S5 -146°; C3-C4-C6-C7 58°; C4-C6-C7-C8 56°; C6-C7-C8-C9 60° | 0.031
5: C1-O2-C3-C4 -177°; O2-C3-C4-S5 -150°; C3-C4-C6-C7 59°; C4-C6-C7-C8 56°; C6-C7-C8-C9 58° | 0.040